**Computed conformers of Oc1ccccc1CO[C@@H](O)[C@@H]1CCCC[C@H]2CCCCCC[C@@H]21 (gas phase, atoms numbered as in the SMILES, hydrogens last, ±0.004 eV)**

conformer,shape,energy above the lowest (eV)
1,H25-O1-C2-C3 158°; C6-C7-C8-O9 -127°; C7-C8-O9-C10 86°; C8-O9-C10-O11 70°; O9-C10-O11-H33 65°; hydrogen bond O1-H···O9 1.94 Å,0.000
2,H25-O1-C2-C3 -155°; C6-C7-C8-O9 85°; C7-C8-O9-C10 56°; C8-O9-C10-O11 61°; O9-C10-O11-H33 62°; hydrogen bond O1-H···O11 1.88 Å,0.048
3,H25-O1-C2-C3 159°; C6-C7-C8-O9 -134°; C7-C8-O9-C10 172°; C8-O9-C10-O11 -64°; O9-C10-O11-H33 -61°; hydrogen bond O1-H···O9 1.87 Å,0.167
4,H25-O1-C2-C3 -170°; C6-C7-C8-O9 138°; C7-C8-O9-C10 -63°; C8-O9-C10-O11 127°; O9-C10-O11-H33 -63°; hydrogen bond O1-H···O9 1.89 Å,0.222
5,H25-O1-C2-C3 159°; C6-C7-C8-O9 -133°; C7-C8-O9-C10 175°; C8-O9-C10-O11 -66°; O9-C10-O11-H33 -59°; hydrogen bond O1-H···O9 1.88 Å,0.240